Reaction thermochemistry, computed (gas phase, 298.15 K, from a machine-learned potential, ±3 kJ/mol)

| reaction | type | heat of reaction (kJ/mol) |
| --- | --- | --- |
| COC(=O)c1ccc2c([N+](=O)[O-])c[nH]c2c1 + ClCl → COC(=O)c1cc2[nH]cc([N+](=O)[O-])c2cc1Cl + Cl | chlorination of the aromatic ring | -95 |
| COC(=O)c1ccc2c([N+](=O)[O-])c[nH]c2c1 + ClCl → COC(=O)c1ccc2c([N+](=O)[O-])c(Cl)[nH]c2c1 + Cl | chlorination of the aromatic ring | -100 |
| NCc1nc(Br)cs1 + C → CN + Cc1nc(Br)cs1 | exchange of groups with methane | 17 |
| NCc1nc(Br)cs1 + ClCl → NC(Cl)c1nc(Br)cs1 + Cl | chlorination of a saturated carbon | -136 |
| COC(=O)c1cnc(OC)nc1 + ClCl → COC(=O)c1cnc(OC)nc1Cl + Cl | chlorination of the aromatic ring | -110 |
| COC(=O)c1cnc(OC)nc1 + ClCl → COC(=O)c1cnc(OCCl)nc1 + Cl | chlorination of a saturated carbon | -119 |